Conformers of N#CCCC(=C=O)C(F)(F)F, calculated (isolated molecules, atoms numbered as in the SMILES, hydrogens last, ±0.1 kcal/mol):

conformer,shape,relative energy (kcal/mol)
1,C2-C3-C4-C5 63°; C3-C4-C5-C6 -96°; C4-C5-C8-F9 -58°,0.00
2,C2-C3-C4-C5 180°; C3-C4-C5-C6 -104°; C4-C5-C8-F9 178°,0.63
3,C2-C3-C4-C5 180°; C3-C4-C5-C6 0°; C4-C5-C8-F9 -59°,1.64
4,C2-C3-C4-C5 -64°; C3-C4-C5-C6 -1°; C4-C5-C8-F9 179°,1.68